Computed electron affinities of radicals (gas phase, 298.15 K, ±2 kJ/mol)

radical: anion, electron affinity (kJ/mol)
[S]c1nc(-c2ccccc2)cs1: [S-]c1nc(-c2ccccc2)cs1, 275
[S]c1nc(Br)cs1: [S-]c1nc(Br)cs1, 293
[S]c1nc(Cc2ccccc2)cs1: [S-]c1nc(Cc2ccccc2)cs1, 267
[S]c1nc(Cl)cs1: [S-]c1nc(Cl)cs1, 290